Conformers, calculated (isolated molecules, atoms numbered as in the SMILES, hydrogens last, from a machine-learned potential, ±0.4 kJ/mol)

CC(=O)NCN(C=O)CP(C)C

conformer: shape, relative energy (kJ/mol)
- 1: C1-C2-N4-C5 172°; C2-N4-C5-N6 -79°; N4-C5-N6-C7 97°; C5-N6-C7-O8 -175°; C5-N6-C9-P10 69°, 0.0
- 2: C1-C2-N4-C5 -169°; C2-N4-C5-N6 77°; N4-C5-N6-C7 -97°; C5-N6-C7-O8 175°; C5-N6-C9-P10 -70°, 0.1
- 3: C1-C2-N4-C5 -176°; C2-N4-C5-N6 82°; N4-C5-N6-C7 70°; C5-N6-C7-O8 1°; C5-N6-C9-P10 -94°, 4.6
- 4: C1-C2-N4-C5 175°; C2-N4-C5-N6 -79°; N4-C5-N6-C7 104°; C5-N6-C7-O8 -179°; C5-N6-C9-P10 -76°, 7.1
- 5: C1-C2-N4-C5 179°; C2-N4-C5-N6 122°; N4-C5-N6-C7 66°; C5-N6-C7-O8 -7°; C5-N6-C9-P10 98°, 7.2

CS(=O)(=O)COC(=O)CN

- 1: C1-S2-C5-O6 65°; S2-C5-O6-C7 99°; C5-O6-C7-O8 10°; O6-C7-C9-N10 -178°; C7-C9-N10-H18 -57°, 0.0
- 2: C1-S2-C5-O6 -78°; S2-C5-O6-C7 93°; C5-O6-C7-O8 -2°; O6-C7-C9-N10 179°; C7-C9-N10-H18 56°, 0.3
- 3: C1-S2-C5-O6 -108°; S2-C5-O6-C7 74°; C5-O6-C7-O8 8°; O6-C7-C9-N10 50°; C7-C9-N10-H18 54°, 3.7
- 4: C1-S2-C5-O6 -108°; S2-C5-O6-C7 75°; C5-O6-C7-O8 5°; O6-C7-C9-N10 -161°; C7-C9-N10-H18 -43°, 3.8
- 5: C1-S2-C5-O6 -58°; S2-C5-O6-C7 -171°; C5-O6-C7-O8 -2°; O6-C7-C9-N10 178°; C7-C9-N10-H18 -57°, 4.4

c1cc2c(nn1)[C@@H](N[C@@H]1CCCc3n[nH]cc3N1)CN2

- 1: C4-C7-N8-C9 -85°; C7-N8-C9-C10 -155°; hydrogen bond N18-H···N5 2.02 Å, 0.0
- 2: C4-C7-N8-C9 -158°; C7-N8-C9-C10 -172°, 7.3
- 3: C4-C7-N8-C9 -152°; C7-N8-C9-C10 56°, 12.2
- 4: C4-C7-N8-C9 -136°; C7-N8-C9-C10 59°, 21.0
- 5: C4-C7-N8-C9 70°; C7-N8-C9-C10 90°; hydrogen bond N18-H···N5 2.29 Å, 22.6

c1cc2c(nn1)[C@@H](N[C@H]1CCCc3n[nH]cc3N1)CN2

- 1: C4-C7-N8-C9 39°; C7-N8-C9-C10 143°; hydrogen bond N18-H···N5 2.20 Å, 0.0
- 2: C4-C7-N8-C9 51°; C7-N8-C9-C10 152°, 0.0
- 3: C4-C7-N8-C9 -99°; C7-N8-C9-C10 -79°, 6.4
- 4: C4-C7-N8-C9 -164°; C7-N8-C9-C10 77°, 7.8
- 5: C4-C7-N8-C9 -146°; C7-N8-C9-C10 164°, 8.2

CO/C=C\c1ccc(Cl)cc1

- 1: C1-O2-C3-C4 170°; C3-C4-C5-C6 2°, 0.0
- 2: C1-O2-C3-C4 1°; C3-C4-C5-C6 91°, 19.7

COCCC(=O)S

- 1: C1-O2-C3-C4 174°; O2-C3-C4-C5 -68°; C3-C4-C5-O6 -45°; C4-C5-S7-H15 177°, 0.0
- 2: C1-O2-C3-C4 -180°; O2-C3-C4-C5 -180°; C3-C4-C5-O6 0°; C4-C5-S7-H15 -180°, 1.2
- 3: C1-O2-C3-C4 175°; O2-C3-C4-C5 -85°; C3-C4-C5-O6 -127°; C4-C5-S7-H15 -2°, 2.9
- 4: C1-O2-C3-C4 177°; O2-C3-C4-C5 -60°; C3-C4-C5-O6 133°; C4-C5-S7-H15 -176°, 3.1
- 5: C1-O2-C3-C4 -180°; O2-C3-C4-C5 -180°; C3-C4-C5-O6 0°; C4-C5-S7-H15 0°, 4.3